Bond strengths (computed, isolated molecules, 298.15 K, some bonds left out, ±2 kJ/mol):

CC(=O)OC1CCCC(Cl)N1

| bond | radicals formed | bond dissociation enthalpy (kJ/mol) |
| --- | --- | --- |
| C-Cl | CC(=O)OC1CCC[CH]N1 + [Cl] (chlorine atom) | 331 |
| C-O | CC([O])=O + ClC1CCC[CH]N1 | 359 |
| C-H | CC(=O)OC1CCC[C](Cl)N1 + [H] (hydrogen atom) | 391 |
| C-C | [CH3] (methyl radical) + O=[C]OC1CCCC(Cl)N1 | 392 |
| C-H | CC(=O)O[C]1CCCC(Cl)N1 + [H] (hydrogen atom) | 399 |
| C-O | C[C]=O (acetyl radical) + [O]C1CCCC(Cl)N1 | 407 |
| C-H | CC(=O)OC1C[CH]CC(Cl)N1 + [H] (hydrogen atom) | 413 |
| N-H | CC(=O)OC1CCCC(Cl)[N]1 + [H] (hydrogen atom) | 418 |
| C-H | CC(=O)OC1[CH]CCC(Cl)N1 + [H] (hydrogen atom) | 425 |

C#CC1CCN(C#N)C1

| bond | radicals formed | bond dissociation enthalpy (kJ/mol) |
| --- | --- | --- |
| C-H | C#C[C]1CCN(C#N)C1 + [H] (hydrogen atom) | 362 |
| C-H | C#CC1C[CH]N(C#N)C1 + [H] (hydrogen atom) | 390 |
| C-H | C#CC1[CH]N(C#N)CC1 + [H] (hydrogen atom) | 391 |
| C-H | C#CC1[CH]CN(C#N)C1 + [H] (hydrogen atom) | 419 |
| C-N | C#CC1CC[N]C1 + [C]#N | 449 |
| C-C | [C]#C + N#CN1C[CH]CC1 | 511 |
| C-H | [C]#CC1CCN(C#N)C1 + [H] (hydrogen atom) | 559 |

COc1ccccc1S(N)(=O)=O

| bond | radicals formed | bond dissociation enthalpy (kJ/mol) |
| --- | --- | --- |
| C-O | [CH3] (methyl radical) + NS(=O)(=O)c1ccccc1[O] | 271 |
| N-S | COc1ccccc1[S](=O)=O + [NH2] (amino radical) | 327 |
| C-S | COc1[c]cccc1 + N[S](=O)=O | 351 |
| C-H | [CH2]Oc1ccccc1S(N)(=O)=O + [H] (hydrogen atom) | 410 |
| C-O | C[O] (methoxy radical) + NS(=O)(=O)c1[c]cccc1 | 430 |
| N-H | COc1ccccc1S([NH])(=O)=O + [H] (hydrogen atom) | 451 |
| C-H | COc1[c]cccc1S(N)(=O)=O + [H] (hydrogen atom) | 470 |
| C-H | COc1c[c]ccc1S(N)(=O)=O + [H] (hydrogen atom) | 472 |
| C-H | COc1cc[c]cc1S(N)(=O)=O + [H] (hydrogen atom) | 476 |
| C-H | COc1ccc[c]c1S(N)(=O)=O + [H] (hydrogen atom) | 481 |

OC=CC=NCO

| bond | radicals formed | bond dissociation enthalpy (kJ/mol) |
| --- | --- | --- |
| C-N | [N]=CC=CO + [CH2]O | 332 |
| C-O | [CH2]N=CC=CO + [OH] (hydroxyl radical) | 335 |
| C-H | O[CH]N=CC=CO + [H] (hydrogen atom) | 337 |
| O-H | [O]C=CC=NCO + [H] (hydrogen atom) | 369 |
| C-H | OC=C[C]=NCO + [H] (hydrogen atom) | 419 |
| O-H | [O]CN=CC=CO + [H] (hydrogen atom) | 435 |
| C-C | [CH]=CO + [CH]=NCO | 480 |
| C-H | OC=[C]C=NCO + [H] (hydrogen atom) | 490 |
| C-H | O[C]=CC=NCO + [H] (hydrogen atom) | 490 |
| C-O | [OH] (hydroxyl radical) + [CH]=CC=NCO | 498 |